Computed effects of one substituent (isolated molecules, 298.15 K, ±0.02 eV)

Bond dissociation enthalpy

substituent: molecule; product; bond dissociation enthalpy (eV)
trifluoromethyl: Nc1ccc(C(F)(F)F)cn1; Nc1ccc(C(F)(F)F)[c]n1 + [H]; 4.701
formyl: Nc1ccc(C=O)cn1; Nc1ccc(C=O)[c]n1 + [H]; 4.732
acetamido: CC(=O)Nc1ccc(N)nc1; CC(=O)Nc1[c]nc(N)cc1 + [H]; 4.613
methyl: Cc1ccc(N)nc1; Cc1[c]nc(N)cc1 + [H]; 4.654
benzyl: Nc1ccc(Cc2ccccc2)cn1; Nc1ccc(Cc2ccccc2)[c]n1 + [H]; 4.660
hydroxy: Nc1ccc(O)cn1; Nc1ccc(O)[c]n1 + [H]; 4.628
acetoxy: CC(=O)Oc1ccc(N)nc1; CC(=O)Oc1[c]nc(N)cc1 + [H]; 4.702
chloro: Nc1ccc(Cl)cn1; Nc1ccc(Cl)[c]n1 + [H]; 4.717
cyclopropyl: Nc1ccc(C2CC2)cn1; Nc1ccc(C2CC2)[c]n1 + [H]; 4.625
dimethylamino: CN(C)c1ccc(N)nc1; CN(C)c1[c]nc(N)cc1 + [H]; 4.560
hydroxymethyl: Nc1ccc(CO)cn1; Nc1ccc(CO)[c]n1 + [H]; 4.660
aminomethyl: NCc1ccc(N)nc1; NCc1[c]nc(N)cc1 + [H]; 4.654

phenyl: CSCNC(=O)NCc1ccccc1; CSCNC(=O)[N]Cc1ccccc1 + [H]; 4.403
bromo: CSCNC(=O)NCBr; CSCNC(=O)[N]CBr + [H]; 4.499
cyano: CSCNC(=O)NCC#N; CSCNC(=O)[N]CC#N + [H]; 4.460
dimethylamino: CSCNC(=O)NCN(C)C; CSCNC(=O)[N]CN(C)C + [H]; 4.566
chloro: CSCNC(=O)NCCl; CSCNC(=O)[N]CCl + [H]; 4.555
methyl: CCNC(=O)NCSC; CC[N]C(=O)NCSC + [H]; 4.444
tert-butyl: CSCNC(=O)NCC(C)(C)C; CSCNC(=O)[N]CC(C)(C)C + [H]; 4.433
cyclopropyl: CSCNC(=O)NCC1CC1; CSCNC(=O)[N]CC1CC1 + [H]; 4.420
acetyl: CSCNC(=O)NCC(C)=O; CSCNC(=O)[N]CC(C)=O + [H]; 4.503
methylsulfonyl: CSCNC(=O)NCS(C)(=O)=O; CSCNC(=O)[N]CS(C)(=O)=O + [H]; 4.559
ethyl: CCCNC(=O)NCSC; CCC[N]C(=O)NCSC + [H]; 4.423
carboxy: CSCNC(=O)NCC(=O)O; CSCNC(=O)[N]CC(=O)O + [H]; 4.519

Proton affinity

substituent: molecule; product; proton affinity (eV)
cyclobutyl: CSCOC(=S)CC1CCC1; CSCOC(=[SH+])CC1CCC1; 8.997
2-thienyl: CSCOC(=S)Cc1cccs1; CSCOC(=[SH+])Cc1cccs1; 9.113
4-fluorophenyl: CSCOC(=S)Cc1ccc(F)cc1; CSCOC(=[SH+])Cc1ccc(F)cc1; 8.857
2-oxopropyl: CSCOC(=S)CCC(C)=O; CSCOC(=[SH+])CCC(C)=O; 9.199
dihydroxyboryl: CSCOC(=S)CB(O)O; CSCOC(=[SH+])CB(O)O; 9.006
cyano: CSCOC(=S)CC#N; CSCOC(=[SH+])CC#N; 8.541
H: CSCOC(C)=S; CSCOC(C)=[SH+]; 8.892